Torsional energies of CC(=O)OC1CCCCC1, calculated (isolated molecules, the rest relaxed at each angle, atoms numbered as in the SMILES, hydrogens last, machine-learned potential, ±0.1 kcal/mol)

C2-O4-C5-C6 angle (degrees)	relative energy (kcal/mol)
-165	0.0
-150	0.0
-135	0.5
-120	0.7
-105	0.5
-90	0.0
-75	0.0
-60	1.1
-45	2.9
-30	4.8
-15	6.4
0	7.6
15	6.4
30	4.8
45	2.9
60	1.1
75	0.0
90	0.0
105	0.5
120	0.7
135	0.5
150	0.0
165	0.0
180	1.1